# Conformers, computed (gas phase, atoms numbered as in the SMILES, hydrogens last, ±0.004 eV)

## CO/C(CCl)=N/CB(O)O

conformer: shape | ΔE (eV)
1: C1-O2-C3-C4 177°; O2-C3-C4-Cl5 -93°; C3-N6-C7-B8 -169°; N6-C7-B8-O9 -2°; C7-B8-O9-H18 0°; hydrogen bond O9-H···N6 2.13 Å | 0.000
2: C1-O2-C3-C4 178°; O2-C3-C4-Cl5 -95°; C3-N6-C7-B8 -161°; N6-C7-B8-O9 177°; C7-B8-O9-H18 179°; hydrogen bond O10-H···N6 2.14 Å | 0.001
3: C1-O2-C3-C4 179°; O2-C3-C4-Cl5 -107°; C3-N6-C7-B8 -112°; N6-C7-B8-O9 173°; C7-B8-O9-H18 179°; hydrogen bond O10-H···N6 2.27 Å | 0.018
4: C1-O2-C3-C4 -178°; O2-C3-C4-Cl5 107°; C3-N6-C7-B8 99°; N6-C7-B8-O9 7°; C7-B8-O9-H18 -180° | 0.273

## CO/C(CCl)=N/CC#N

1: C1-O2-C3-C4 -179°; O2-C3-C4-Cl5 101°; C3-N6-C7-C8 -75° | 0.000
2: C1-O2-C3-C4 177°; O2-C3-C4-Cl5 -107°; C3-N6-C7-C8 -114° | 0.057

## CO/C(CCl)=N\CC#N

1: C1-O2-C3-C4 -20°; O2-C3-C4-Cl5 -67°; C3-N6-C7-C8 -66° | 0.000
2: C1-O2-C3-C4 -15°; O2-C3-C4-Cl5 -70°; C3-N6-C7-C8 -173° | 0.032
3: C1-O2-C3-C4 7°; O2-C3-C4-Cl5 73°; C3-N6-C7-C8 -70° | 0.037

## CO/C(CCl)=N/CC(F)F

1: C1-O2-C3-C4 -178°; O2-C3-C4-Cl5 99°; C3-N6-C7-C8 -104°; N6-C7-C8-F9 -173° | 0.000
2: C1-O2-C3-C4 -177°; O2-C3-C4-Cl5 98°; C3-N6-C7-C8 143°; N6-C7-C8-F9 -69° | 0.046
3: C1-O2-C3-C4 -179°; O2-C3-C4-Cl5 99°; C3-N6-C7-C8 -99°; N6-C7-C8-F9 62° | 0.065
4: C1-O2-C3-C4 178°; O2-C3-C4-Cl5 -65°; C3-N6-C7-C8 -95°; N6-C7-C8-F9 62° | 0.164

## CO/C(CCl)=N\CC(F)F

1: C1-O2-C3-C4 16°; O2-C3-C4-Cl5 70°; C3-N6-C7-C8 165°; N6-C7-C8-F9 173° | 0.000
2: C1-O2-C3-C4 -19°; O2-C3-C4-Cl5 -68°; C3-N6-C7-C8 -156°; N6-C7-C8-F9 70° | 0.001
3: C1-O2-C3-C4 -18°; O2-C3-C4-Cl5 -68°; C3-N6-C7-C8 81°; N6-C7-C8-F9 -178° | 0.065
4: C1-O2-C3-C4 -11°; O2-C3-C4-Cl5 -72°; C3-N6-C7-C8 -81°; N6-C7-C8-F9 179° | 0.074

## CO/C(CCl)=N/COC(C)=O

1: C1-O2-C3-C4 -180°; O2-C3-C4-Cl5 105°; C3-N6-C7-O8 -124°; N6-C7-O8-C9 80°; C7-O8-C9-C10 -177° | 0.000
2: C1-O2-C3-C4 -180°; O2-C3-C4-Cl5 106°; C3-N6-C7-O8 -124°; N6-C7-O8-C9 80°; C7-O8-C9-C10 -175° | 0.001
3: C1-O2-C3-C4 176°; O2-C3-C4-Cl5 -97°; C3-N6-C7-O8 -179°; N6-C7-O8-C9 78°; C7-O8-C9-C10 -175° | 0.125
4: C1-O2-C3-C4 -177°; O2-C3-C4-Cl5 91°; C3-N6-C7-O8 -76°; N6-C7-O8-C9 -171°; C7-O8-C9-C10 179° | 0.137